**Conformers of OCO/N=C/[C@H]1CC[C@H]2CC[C@H]([C@H](O)c3cccnc3)C[C@@H]21 (calculated, isolated molecules, atoms numbered as in the SMILES, hydrogens last, ±0.1 kcal/mol)**

conformer	shape	ΔE (kcal/mol)
1	H23-O1-C2-O3 -68°; O1-C2-O3-N4 71°; C2-O3-N4-C5 -175°; N4-C5-C6-C7 126°; C11-C12-C13-O14 -179°; C8 on C9 equatorial; C13 on C12 equatorial; C6 on C22 equatorial	0.00
2	H23-O1-C2-O3 -73°; O1-C2-O3-N4 71°; C2-O3-N4-C5 -179°; N4-C5-C6-C7 -121°; C11-C12-C13-O14 -64°; C8 on C9 equatorial; C13 on C12 equatorial; C6 on C22 equatorial	0.88
3	H23-O1-C2-O3 69°; O1-C2-O3-N4 -71°; C2-O3-N4-C5 178°; N4-C5-C6-C7 128°; C11-C12-C13-O14 -176°; C8 on C9 equatorial; C13 on C12 equatorial; C6 on C22 equatorial	1.64
4	H23-O1-C2-O3 -69°; O1-C2-O3-N4 69°; C2-O3-N4-C5 -177°; N4-C5-C6-C7 127°; C11-C12-C13-O14 66°; C8 on C9 equatorial; C13 on C12 equatorial; C6 on C22 equatorial	2.02
5	H23-O1-C2-O3 64°; O1-C2-O3-N4 76°; C2-O3-N4-C5 -169°; N4-C5-C6-C7 -120°; C11-C12-C13-O14 178°; C8 on C9 equatorial; C13 on C12 equatorial; C6 on C22 equatorial	2.11